**Reaction enthalpies from bond strengths (calculated, isolated molecules, 298.15 K, bond dissociation enthalpies in kJ/mol, machine-learned potential, ±2 kJ/mol)**

CCCS(=O)(=O)NC[N+](=O)[O-] + chlorine, ClCl -> CC(Cl)CS(=O)(=O)NC[N+](=O)[O-] + hydrogen chloride, Cl
Broken: C-H in CCCS(=O)(=O)NC[N+](=O)[O-] 413, Cl-Cl in chlorine, ClCl 242
Formed: C-Cl in CC(Cl)CS(=O)(=O)NC[N+](=O)[O-] 341, H-Cl in hydrogen chloride, Cl 431
ΔH = 655 - 772 = -117 kJ/mol

CCNS(=O)(=O)CC#N + hydrogen bromide, Br -> N#CCS(=O)(=O)NCBr + methane, C
Broken: C-C in CCNS(=O)(=O)CC#N 360, Br-H in hydrogen bromide, Br 365
Formed: C-Br in N#CCS(=O)(=O)NCBr 279, C-H in methane, C 438
ΔH = 725 - 717 = 8 kJ/mol

CCNS(=O)(=O)CC(C)(C)C + hydrogen sulfide, S -> CCS + CC(C)(C)CS(N)(=O)=O
Broken: C-N in CCNS(=O)(=O)CC(C)(C)C 369, S-H in hydrogen sulfide, S 380
Formed: C-S in CCS 311, N-H in CC(C)(C)CS(N)(=O)=O 443
ΔH = 749 - 754 = -5 kJ/mol

CCNS(=O)(=O)CC1CC1 + hydrogen sulfide, S -> O=S(=O)(CC1CC1)NCS + methane, C
Broken: C-C in CCNS(=O)(=O)CC1CC1 361, S-H in hydrogen sulfide, S 380
Formed: C-S in O=S(=O)(CC1CC1)NCS 296, C-H in methane, C 438
ΔH = 741 - 734 = 7 kJ/mol